Computed acidities (isolated molecules, 298.15 K, ±0.6 kcal/mol)

N#Cc1cccc(C(=O)CO)c1

ion formed,atom,deprotonation enthalpy (kcal/mol)
N#Cc1cccc(C(=O)[CH-]O)c1,C,343.2
N#Cc1cccc(C(=O)C[O-])c1,O,356.4

N#Cc1cccc(C(=O)CS)c1

ion formed,atom,deprotonation enthalpy (kcal/mol)
N#Cc1cccc(C(=O)C[S-])c1,S,333.5
N#Cc1cccc(C(=O)[CH-]S)c1,C,339.8

N#Cc1cccc(C(=O)C[N+](=O)[O-])c1

ion formed,atom,deprotonation enthalpy (kcal/mol)
N#Cc1cccc(C(=O)[CH-][N+](=O)[O-])c1,C,323.0

NC(=O)CC(=O)c1cccc(C(=O)O)c1

ion formed,atom,deprotonation enthalpy (kcal/mol)
NC(=O)CC(=O)c1cccc(C(=O)[O-])c1,O,331.0
NC(=O)[CH-]C(=O)c1cccc(C(=O)O)c1,C,332.0
[NH-]C(=O)CC(=O)c1cccc(C(=O)O)c1,N,348.8

NC(=O)CC(=O)c1cccc(C(N)=O)c1

ion formed,atom,deprotonation enthalpy (kcal/mol)
NC(=O)[CH-]C(=O)c1cccc(C(N)=O)c1,C,332.3
[NH-]C(=O)CC(=O)c1cccc(C(N)=O)c1,N,341.8
[NH-]C(=O)c1cccc(C(=O)CC(N)=O)c1,N,346.6

NC(=O)CC(=O)c1cccc(F)c1

ion formed,atom,deprotonation enthalpy (kcal/mol)
NC(=O)[CH-]C(=O)c1cccc(F)c1,C,333.1
[NH-]C(=O)CC(=O)c1cccc(F)c1,N,350.0

NC(=O)CC(=O)c1cccc(O)c1

ion formed,atom,deprotonation enthalpy (kcal/mol)
NC(=O)[CH-]C(=O)c1cccc(O)c1,C,334.8
NC(=O)CC(=O)c1cccc([O-])c1,O,337.1
[NH-]C(=O)CC(=O)c1cccc(O)c1,N,349.8

NC(=O)CC(=O)c1ccccc1

ion formed,atom,deprotonation enthalpy (kcal/mol)
NC(=O)[CH-]C(=O)c1ccccc1,C,336.5
[NH-]C(=O)CC(=O)c1ccccc1,N,352.7

NC(=O)c1cccc(C(=O)CC(F)(F)F)c1

ion formed,atom,deprotonation enthalpy (kcal/mol)
NC(=O)c1cccc(C(=O)[CH-]C(F)(F)F)c1,C,338.4
[NH-]C(=O)c1cccc(C(=O)CC(F)(F)F)c1,N,343.2

NC(=O)c1cccc(C(=O)CCO)c1

ion formed,atom,deprotonation enthalpy (kcal/mol)
[NH-]C(=O)c1cccc(C(=O)CCO)c1,N,345.5
NC(=O)c1cccc(C(=O)[CH-]CO)c1,C,346.4
NC(=O)c1cccc(C(=O)CC[O-])c1,O,348.1

NC(=O)c1cccc(C(=O)CCl)c1

ion formed,atom,deprotonation enthalpy (kcal/mol)
NC(=O)c1cccc(C(=O)[CH-]Cl)c1,C,344.9
[NH-]C(=O)c1cccc(C(=O)CCl)c1,N,346.6

NC(=O)c1cccc(C(=O)CF)c1

ion formed,atom,deprotonation enthalpy (kcal/mol)
[NH-]C(=O)c1cccc(C(=O)CF)c1,N,344.5
NC(=O)c1cccc(C(=O)[CH-]F)c1,C,350.4